## Conformers (computed, isolated molecules, atoms numbered as in the SMILES, hydrogens last, from a machine-learned potential, ±0.4 kJ/mol)

### C[S@](=O)[C@@H](O)/C=C/C=O

| conformer | shape | energy above the lowest (kJ/mol) |
| --- | --- | --- |
| 1 | C1-S2-C4-O5 75°; S2-C4-O5-H14 32°; S2-C4-C6-C7 -115°; C6-C7-C8-O9 179°; hydrogen bond O5-H···O3 1.94 Å | 0.00 |
| 2 | C1-S2-C4-O5 76°; S2-C4-O5-H14 30°; S2-C4-C6-C7 -112°; C6-C7-C8-O9 1°; hydrogen bond O5-H···O3 1.91 Å | 5.18 |
| 3 | C1-S2-C4-O5 160°; S2-C4-O5-H14 -45°; S2-C4-C6-C7 -106°; C6-C7-C8-O9 180°; hydrogen bond O5-H···O3 2.17 Å | 6.21 |
| 4 | C1-S2-C4-O5 158°; S2-C4-O5-H14 -44°; S2-C4-C6-C7 -108°; C6-C7-C8-O9 -1°; hydrogen bond O5-H···O3 2.15 Å | 9.41 |
| 5 | C1-S2-C4-O5 -66°; S2-C4-O5-H14 -73°; S2-C4-C6-C7 -126°; C6-C7-C8-O9 -180° | 10.69 |

### C[S@](=O)[C@@H](O)/C=C\C=O

| conformer | shape | energy above the lowest (kJ/mol) |
| --- | --- | --- |
| 1 | C1-S2-C4-O5 86°; S2-C4-O5-H14 20°; S2-C4-C6-C7 74°; C6-C7-C8-O9 -8°; hydrogen bond O5-H···O3 1.82 Å | 0.00 |
| 2 | C1-S2-C4-O5 150°; S2-C4-O5-H14 -39°; S2-C4-C6-C7 104°; C6-C7-C8-O9 -18°; hydrogen bond O5-H···O3 2.01 Å | 11.51 |
| 3 | C1-S2-C4-O5 155°; S2-C4-O5-H14 -42°; S2-C4-C6-C7 103°; C6-C7-C8-O9 -173°; hydrogen bond O5-H···O3 2.10 Å | 15.44 |
| 4 | C1-S2-C4-O5 74°; S2-C4-O5-H14 33°; S2-C4-C6-C7 112°; C6-C7-C8-O9 -176°; hydrogen bond O5-H···O3 1.95 Å | 16.22 |
| 5 | C1-S2-C4-O5 -67°; S2-C4-O5-H14 95°; S2-C4-C6-C7 -112°; C6-C7-C8-O9 9°; hydrogen bond O5-H···O9 1.71 Å | 16.28 |

### N#C[C@]1(C(F)F)CC[C@H](C(=O)O)[C@H]1C(O)O

| conformer | shape | energy above the lowest (kJ/mol) |
| --- | --- | --- |
| 1 | C2-C3-C4-F5 -65°; C8-C9-C10-O11 -126°; C9-C10-O12-H23 178°; C9-C13-C14-O15 -57°; C13-C14-O15-H26 -39°; hydrogen bond O15-H···O11 2.22 Å | 0.00 |
| 2 | C2-C3-C4-F5 -175°; C8-C9-C10-O11 -26°; C9-C10-O12-H23 178°; C9-C13-C14-O15 -71°; C13-C14-O15-H26 60° | 5.51 |
| 3 | C2-C3-C4-F5 59°; C8-C9-C10-O11 -115°; C9-C10-O12-H23 180°; C9-C13-C14-O15 -171°; C13-C14-O15-H26 -175°; hydrogen bond O16-H···O11 2.26 Å | 6.70 |
| 4 | C2-C3-C4-F5 -63°; C8-C9-C10-O11 -68°; C9-C10-O12-H23 -179°; C9-C13-C14-O15 -58°; C13-C14-O15-H26 -176° | 7.82 |
| 5 | C2-C3-C4-F5 -63°; C8-C9-C10-O11 7°; C9-C10-O12-H23 -180°; C9-C13-C14-O15 -55°; C13-C14-O15-H26 -40° | 7.90 |

### CO[C@H]1CC[C@@H](Oc2ccccc2)C1=O

| conformer | shape | energy above the lowest (kJ/mol) |
| --- | --- | --- |
| 1 | C1-O2-C3-C4 176°; C5-C6-O7-C8 -151°; C6-O7-C8-C9 -23° | 0.00 |
| 2 | C1-O2-C3-C4 174°; C5-C6-O7-C8 -79°; C6-O7-C8-C9 -179° | 1.69 |
| 3 | C1-O2-C3-C4 164°; C5-C6-O7-C8 -164°; C6-O7-C8-C9 167° | 2.29 |
| 4 | C1-O2-C3-C4 163°; C5-C6-O7-C8 -161°; C6-O7-C8-C9 165° | 2.36 |